Computed bond strengths (gas phase, 298.15 K, machine-learned potential, ±0.5 kcal/mol):

CC1CCC(SCN)CC1N(C)C:

{"bond": "C-C", "radicals_formed": "methyl radical ([CH3]) + CN(C)C1[CH]CCC(SCN)C1", "bond_dissociation_enthalpy_kcal_per_mol": 90.1}
{"bond": "C-S", "radicals_formed": "CC1CC[CH]CC1N(C)C + NC[S]", "bond_dissociation_enthalpy_kcal_per_mol": 73.5}
{"bond": "C-S", "radicals_formed": "CC1CCC([S])CC1N(C)C + [CH2]N", "bond_dissociation_enthalpy_kcal_per_mol": 68.1}
{"bond": "C-N", "radicals_formed": "[CH2]SC1CCC(C)C(N(C)C)C1 + amino radical ([NH2])", "bond_dissociation_enthalpy_kcal_per_mol": 79.2}
{"bond": "C-N", "radicals_formed": "CC1[CH]CC(SCN)CC1 + C[N]C", "bond_dissociation_enthalpy_kcal_per_mol": 77.4}
{"bond": "C-N", "radicals_formed": "C[N]C1CC(SCN)CCC1C + methyl radical ([CH3])", "bond_dissociation_enthalpy_kcal_per_mol": 76.6}
{"bond": "C-H", "radicals_formed": "[CH2]C1CCC(SCN)CC1N(C)C + hydrogen atom ([H])", "bond_dissociation_enthalpy_kcal_per_mol": 101.5}
{"bond": "C-H", "radicals_formed": "C[C]1CCC(SCN)CC1N(C)C + hydrogen atom ([H])", "bond_dissociation_enthalpy_kcal_per_mol": 97.1}
{"bond": "C-H", "radicals_formed": "CC1[CH]CC(SCN)CC1N(C)C + hydrogen atom ([H])", "bond_dissociation_enthalpy_kcal_per_mol": 99.0}
{"bond": "C-H", "radicals_formed": "CC1C[CH]C(SCN)CC1N(C)C + hydrogen atom ([H])", "bond_dissociation_enthalpy_kcal_per_mol": 99.7}
{"bond": "C-H", "radicals_formed": "CC1CC[C](SCN)CC1N(C)C + hydrogen atom ([H])", "bond_dissociation_enthalpy_kcal_per_mol": 91.9}
{"bond": "C-H", "radicals_formed": "CC1CCC(S[CH]N)CC1N(C)C + hydrogen atom ([H])", "bond_dissociation_enthalpy_kcal_per_mol": 89.8}
{"bond": "N-H", "radicals_formed": "CC1CCC(SC[NH])CC1N(C)C + hydrogen atom ([H])", "bond_dissociation_enthalpy_kcal_per_mol": 100.2}
{"bond": "C-H", "radicals_formed": "CC1CCC(SCN)[CH]C1N(C)C + hydrogen atom ([H])", "bond_dissociation_enthalpy_kcal_per_mol": 99.6}
{"bond": "C-H", "radicals_formed": "CC1CCC(SCN)C[C]1N(C)C + hydrogen atom ([H])", "bond_dissociation_enthalpy_kcal_per_mol": 95.2}
{"bond": "C-H", "radicals_formed": "[CH2]N(C)C1CC(SCN)CCC1C + hydrogen atom ([H])", "bond_dissociation_enthalpy_kcal_per_mol": 91.0}

O=C(O)c1ccc(S)nc1:

{"bond": "C-O", "radicals_formed": "O=[C]c1ccc(S)nc1 + hydroxyl radical ([OH])", "bond_dissociation_enthalpy_kcal_per_mol": 109.8}
{"bond": "C-C", "radicals_formed": "O=[C]O + Sc1cc[c]cn1", "bond_dissociation_enthalpy_kcal_per_mol": 108.0}
{"bond": "C-S", "radicals_formed": "O=C(O)c1cc[c]nc1 + sulfanyl radical ([SH])", "bond_dissociation_enthalpy_kcal_per_mol": 85.8}
{"bond": "O-H", "radicals_formed": "[O]C(=O)c1ccc(S)nc1 + hydrogen atom ([H])", "bond_dissociation_enthalpy_kcal_per_mol": 110.5}
{"bond": "C-H", "radicals_formed": "O=C(O)c1[c]cc(S)nc1 + hydrogen atom ([H])", "bond_dissociation_enthalpy_kcal_per_mol": 113.8}
{"bond": "C-H", "radicals_formed": "O=C(O)c1c[c]c(S)nc1 + hydrogen atom ([H])", "bond_dissociation_enthalpy_kcal_per_mol": 113.9}
{"bond": "S-H", "radicals_formed": "O=C(O)c1ccc([S])nc1 + hydrogen atom ([H])", "bond_dissociation_enthalpy_kcal_per_mol": 87.7}
{"bond": "C-H", "radicals_formed": "O=C(O)c1[c]nc(S)cc1 + hydrogen atom ([H])", "bond_dissociation_enthalpy_kcal_per_mol": 108.9}

Fc1ccc(Br)s1:

{"bond": "C-F", "radicals_formed": "fluorine atom ([F]) + Brc1cc[c]s1", "bond_dissociation_enthalpy_kcal_per_mol": 123.4}
{"bond": "C-Br", "radicals_formed": "Fc1cc[c]s1 + bromine atom ([Br])", "bond_dissociation_enthalpy_kcal_per_mol": 83.3}
{"bond": "C-H", "radicals_formed": "Fc1[c]cc(Br)s1 + hydrogen atom ([H])", "bond_dissociation_enthalpy_kcal_per_mol": 117.7}
{"bond": "C-H", "radicals_formed": "Fc1c[c]c(Br)s1 + hydrogen atom ([H])", "bond_dissociation_enthalpy_kcal_per_mol": 116.8}

O=[N+]([O-])c1ncc(F)cn1:

{"bond": "C-F", "radicals_formed": "O=[N+]([O-])c1nc[c]cn1 + fluorine atom ([F])", "bond_dissociation_enthalpy_kcal_per_mol": 125.2}
{"bond": "C-H", "radicals_formed": "O=[N+]([O-])c1n[c]c(F)cn1 + hydrogen atom ([H])", "bond_dissociation_enthalpy_kcal_per_mol": 109.3}
{"bond": "C-N", "radicals_formed": "O=[N+][O-] + Fc1cn[c]nc1", "bond_dissociation_enthalpy_kcal_per_mol": 63.6}

NC1C=C1C1CCC1:

{"bond": "C-N", "radicals_formed": "amino radical ([NH2]) + [CH]1C=C1C1CCC1", "bond_dissociation_enthalpy_kcal_per_mol": 88.2}
{"bond": "C-C", "radicals_formed": "NC1[C]=C1 + [CH]1CCC1", "bond_dissociation_enthalpy_kcal_per_mol": 95.6}
{"bond": "N-H", "radicals_formed": "[NH]C1C=C1C1CCC1 + hydrogen atom ([H])", "bond_dissociation_enthalpy_kcal_per_mol": 94.1}
{"bond": "C-H", "radicals_formed": "N[C]1C=C1C1CCC1 + hydrogen atom ([H])", "bond_dissociation_enthalpy_kcal_per_mol": 99.6}
{"bond": "C-H", "radicals_formed": "NC1[C]=C1C1CCC1 + hydrogen atom ([H])", "bond_dissociation_enthalpy_kcal_per_mol": 101.5}
{"bond": "C-H", "radicals_formed": "NC1C=C1[C]1CCC1 + hydrogen atom ([H])", "bond_dissociation_enthalpy_kcal_per_mol": 85.0}
{"bond": "C-H", "radicals_formed": "NC1C=C1C1[CH]CC1 + hydrogen atom ([H])", "bond_dissociation_enthalpy_kcal_per_mol": 101.0}
{"bond": "C-H", "radicals_formed": "NC1C=C1C1C[CH]C1 + hydrogen atom ([H])", "bond_dissociation_enthalpy_kcal_per_mol": 100.1}